**Electron affinities of radicals (computed, gas phase, 298.15 K, ±0.6 kcal/mol)**

radical: anion; electron affinity (kcal/mol)
- CO[CH]C(=O)OCN(C)C: CO[CH-]C(=O)OCN(C)C; 31.3
- CC(C)(C)c1cc(C(=O)Nc2ccc3c(c2)CC[N]C3)cnc1Cl: CC(C)(C)c1cc(C(=O)Nc2ccc3c(c2)CC[N-]C3)cnc1Cl; 33.3
- O=C([CH]c1ccco1)SCC1CO1: O=C([CH-]c1ccco1)SCC1CO1; 50.3
- C#CC1(OC2=C[N]N=C2)CCSC1: C#CC1(Oc2cn[n-]c2)CCSC1; 63.9
- CC(C)(C)c1cc(C(=O)[N]c2ccc3c(c2)CCNC3)cnc1Cl: CC(C)(C)c1cc(C(=O)[N-]c2ccc3c(c2)CCNC3)cnc1Cl; 72.1
- [C]#CC1(Oc2cn[nH]c2)CCSC1: [C-]#CC1(Oc2cn[nH]c2)CCSC1; 84.6